**Geometry of C=C[C@@H](C[C@H](C=C)[Si](C)(C)C)C(F)F, C11H20F2Si, calculated (isolated molecules, Å, at the energy minimum)**

34
C11H20F2Si
C -0.3616 -1.5125 -1.6629
F -1.7185 -0.8518 -3.4848
C 1.1281 1.8910 2.5358
C 2.0460 -1.9321 -2.1713
H -0.7994 -1.4696 1.6680
H 0.8852 3.0039 -0.5561
Si -0.1581 1.6117 1.2135
C 1.2569 -1.7871 1.8145
H 0.9673 2.8459 3.0386
C 0.2102 -0.0313 0.3436
H 2.2563 -1.5183 1.4970
H -2.6370 1.4038 1.2230
H 2.0978 -2.6933 -1.4036
H -0.8005 0.5837 -1.4785
H -0.2319 -2.3713 -0.9993
C -1.4981 -1.8632 -2.5959
H -0.8596 2.9070 -0.7978
H -1.7631 -0.4369 -0.4254
H -1.9426 0.7363 2.7026
H -2.4356 -2.0470 -2.0706
H 1.0982 1.1022 3.2876
H 0.8802 -0.5202 -3.1903
C 0.1854 -1.1600 1.3244
C 0.9116 -1.2814 -2.4186
H 1.2280 0.0598 -0.0540
C -0.0777 2.9942 -0.0425
C -1.8629 1.5483 1.9784
H 2.9470 -1.7228 -2.7296
F -1.2060 -2.9697 -3.3257
C -0.7529 -0.2877 -0.8224
H -2.0844 2.4798 2.5018
H -0.2007 3.9613 0.4481
H 2.1318 1.9051 2.1077
H 1.1606 -2.5778 2.5446

Rotational constants (GHz): 0.871, 0.326, 0.290